Proton affinities, computed (isolated molecules, 298.15 K, machine-learned potential, ±0.5 kcal/mol)

**O=C(O)c1ncc(C2CC2)cn1**

| ion formed | atom | proton affinity (kcal/mol) |
| --- | --- | --- |
| O=C(O)c1ncc(C2CC2)c[nH+]1 | N | 217.9 |
| OC(=[OH+])c1ncc(C2CC2)cn1 | O | 209.1 |
| O=C([OH2+])c1ncc(C2CC2)cn1 | O | 186.0 |

**O=C(O)c1ncc(F)cn1**

| ion formed | atom | proton affinity (kcal/mol) |
| --- | --- | --- |
| O=C(O)c1ncc(F)c[nH+]1 | N | 206.5 |
| OC(=[OH+])c1ncc(F)cn1 | O | 200.4 |
| O=C([OH2+])c1ncc(F)cn1 | O | 177.3 |

**O=C(O)c1ncc(S)cn1**

| ion formed | atom | proton affinity (kcal/mol) |
| --- | --- | --- |
| O=C(O)c1ncc(S)c[nH+]1 | N | 212.6 |
| OC(=[OH+])c1ncc(S)cn1 | O | 205.5 |
| O=C([OH2+])c1ncc(S)cn1 | O | 182.2 |
| O=C(O)c1ncc([SH2+])cn1 | S | 169.8 |